# Bonds broken and formed, computed (gas phase, 298.15 K, bond dissociation enthalpies in kJ/mol, from a machine-learned potential, ±1.9 kJ/mol)

OCN=CCBr + chlorine (ClCl) -> hydrogen chloride (Cl) + OC(Cl)N=CCBr; broken H-C in OCN=CCBr 316, Cl-Cl in chlorine (ClCl) 242; formed H-Cl in hydrogen chloride (Cl) 431, C-Cl in OC(Cl)N=CCBr 268; ΔH 558 - 699 = -141 kJ/mol